# Acidities, calculated (gas phase, 298.15 K, ±0.019 eV)

## NC(=O)c1cncnc1

| ion formed | atom | deprotonation enthalpy (eV) |
| --- | --- | --- |
| [NH-]C(=O)c1cncnc1 | N | 14.932 |

## OOCC1CO1

| ion formed | atom | deprotonation enthalpy (eV) |
| --- | --- | --- |
| [O-]OCC1CO1 | O | 15.907 |

## CC=C=CN

| ion formed | atom | deprotonation enthalpy (eV) |
| --- | --- | --- |
| CC=C=C[NH-] | N | 15.973 |

## C=CCNC=CN

| ion formed | atom | deprotonation enthalpy (eV) |
| --- | --- | --- |
| C=CC[N-]C=CN | N | 16.103 |
| C=CCNC=C[NH-] | N | 16.159 |

## Fc1nn[nH]c1S

| ion formed | atom | deprotonation enthalpy (eV) |
| --- | --- | --- |
| Fc1nn[nH]c1[S-] | S | 13.944 |
| Fc1nn[n-]c1S | N | 14.268 |